Computed interaction energies (isolated molecules, molecules kept rigid in the shapes that they have in contact, zero with the same shapes far apart, from a machine-learned potential, ±0.4 kJ/mol)

O=C=C[N+](=O)[O-] and NC=O (formamide), H···O

| distance (Å) | energy (kJ/mol) |
| --- | --- |
| 1.58 | -17 |
| 1.78 | -40 |
| 1.98 | -45 |
| 2.18 | -43 |
| 2.38 | -37 |
| 2.68 | -29 |
| 2.98 | -22 |
| 3.48 | -14 |
| 3.98 | -9 |
| 4.98 | -5 |
| 5.98 | -3 |
| 7.98 | -1 |

O/C=C/Br and CC (ethane), H···C

| distance (Å) | energy (kJ/mol) |
| --- | --- |
| 2.06 | -3 |
| 2.26 | -9 |
| 2.46 | -10 |
| 2.66 | -10 |
| 2.86 | -8 |
| 3.16 | -6 |
| 3.46 | -4 |
| 3.96 | -2 |
| 4.46 | -1 |
| 5.46 | 0 |
| 6.46 | 0 |
| 8.46 | 0 |

CN (methylamine) and OC=O, N···H

| distance (Å) | energy (kJ/mol) |
| --- | --- |
| 1.31 | -17 |
| 1.51 | -52 |
| 1.71 | -59 |
| 1.91 | -55 |
| 2.11 | -47 |
| 2.41 | -35 |
| 2.71 | -25 |
| 3.21 | -14 |
| 3.71 | -9 |
| 4.71 | -3 |
| 5.71 | -1 |
| 7.71 | 0 |